**Bond strengths, computed (isolated molecules, 298.15 K, ±1.9 kJ/mol)**

NCOc1nn[nH]n1

bond	radicals formed	bond dissociation enthalpy (kJ/mol)
C-O	NC[O] + [c]1nn[nH]n1	475.2
N-H	[NH]COc1nn[nH]n1 + hydrogen atom, [H]	440.1
N-H	NCOC1=N[N]N=N1 + hydrogen atom, [H]	421.3
C-H	N[CH]Oc1nn[nH]n1 + hydrogen atom, [H]	412.4
C-N	amino radical, [NH2] + [CH2]Oc1nn[nH]n1	390.0
C-O	[CH2]N + [O]c1nn[nH]n1	305.2

CC1COC(CN)C1

bond	radicals formed	bond dissociation enthalpy (kJ/mol)
C-H	[CH2]C1COC(CN)C1 + hydrogen atom, [H]	424.6
N-H	CC1COC(C[NH])C1 + hydrogen atom, [H]	421.6
C-H	CC1[CH]C(CN)OC1 + hydrogen atom, [H]	413.7
C-H	C[C]1COC(CN)C1 + hydrogen atom, [H]	404.6
C-H	CC1[CH]OC(CN)C1 + hydrogen atom, [H]	393.0
C-H	CC1CO[C](CN)C1 + hydrogen atom, [H]	393.0
C-H	CC1COC([CH]N)C1 + hydrogen atom, [H]	386.4
C-C	methyl radical, [CH3] + NCC1C[CH]CO1	369.1
C-N	[CH2]C1CC(C)CO1 + amino radical, [NH2]	367.1
C-C	CC1C[CH]OC1 + [CH2]N	333.1

CC1CC(=O)N(F)C1

bond	radicals formed	bond dissociation enthalpy (kJ/mol)
C-H	[CH2]C1CC(=O)N(F)C1 + hydrogen atom, [H]	427.1
C-H	C[C]1CC(=O)N(F)C1 + hydrogen atom, [H]	406.9
C-H	CC1[CH]N(F)C(=O)C1 + hydrogen atom, [H]	401.5
C-H	CC1[CH]C(=O)N(F)C1 + hydrogen atom, [H]	397.2
C-C	methyl radical, [CH3] + O=C1C[CH]CN1F	374.3
F-N	CC1C[N]C(=O)C1 + fluorine atom, [F]	295.0

ON=Cc1cnncn1

bond	radicals formed	bond dissociation enthalpy (kJ/mol)
C-H	ON=Cc1cnn[c]n1 + hydrogen atom, [H]	461.3
C-H	ON=Cc1[c]nncn1 + hydrogen atom, [H]	458.0
C-H	ON=[C]c1cnncn1 + hydrogen atom, [H]	446.7
C-C	[CH]=NO + [c]1cnncn1	441.8
O-H	[O]N=Cc1cnncn1 + hydrogen atom, [H]	351.4
N-O	hydroxyl radical, [OH] + [N]=Cc1cnncn1	269.9